Bonds broken and formed (computed, gas phase, 298.15 K, bond dissociation enthalpies in kcal/mol, machine-learned potential, ±0.5 kcal/mol)

CC(=O)CNS(=O)(=O)c1cccc(S)c1 + methane, C -> CS(=O)(=O)c1cccc(S)c1 + CC(=O)CN; broken S-N in CC(=O)CNS(=O)(=O)c1cccc(S)c1 75.6, C-H in methane, C 104.7; formed S-C in CS(=O)(=O)c1cccc(S)c1 71.9, N-H in CC(=O)CN 100.3; ΔH 180.3 - 172.2 = 8.1 kcal/mol

C#Cc1nc(CC)cs1 + chloromethane, CCl -> ethane, CC + C#Cc1nc(CCl)cs1; broken C-C in C#Cc1nc(CC)cs1 79.0, C-Cl in chloromethane, CCl 83.6; formed C-C in ethane, CC 90.0, C-Cl in C#Cc1nc(CCl)cs1 71.3; ΔH 162.6 - 161.3 = 1.3 kcal/mol

O=C(C[N+](=O)[O-])OCS + hydrogen, [H][H] -> O=COCS + nitromethane, C[N+](=O)[O-]; broken C-C in O=C(C[N+](=O)[O-])OCS 88.5, H-H in hydrogen, [H][H] 104.1; formed C-H in O=COCS 99.6, C-H in nitromethane, C[N+](=O)[O-] 101.0; ΔH 192.6 - 200.6 = -8.0 kcal/mol

C=CCOC(=O)C(N)N(C)C + hydrogen, [H][H] -> ethylene, C=C + COC(=O)C(N)N(C)C; broken C-C in C=CCOC(=O)C(N)N(C)C 99.8, H-H in hydrogen, [H][H] 104.1; formed C-H in ethylene, C=C 110.5, C-H in COC(=O)C(N)N(C)C 99.6; ΔH 203.9 - 210.1 = -6.2 kcal/mol